## Computed bond lengths and angles (isolated molecules, atoms numbered as in the SMILES, hydrogens last)

### CC(=O)C[C@H]1C=C[C@@H]([Si](C)(C)C)C=C1

bond: length (Å)
- C1-C2: 1.507
- C2=O3: 1.212
- C2-C4: 1.514
- C4-C5: 1.532
- C5-C6: 1.502
- C6=C7: 1.335
- C7-C8: 1.496
- C8-Si9: 1.900
- Si9-C10: 1.869
- Si9-C11: 1.866
- Si9-C12: 1.869
- C8-C13: 1.496
- C13=C14: 1.336
- C14-C5: 1.503
- C1-H15: 1.090
- C1-H16: 1.085
- C1-H17: 1.091
- C4-H18: 1.093
- C4-H19: 1.096
- C5-H20: 1.094
- C6-H21: 1.084
- C7-H22: 1.084
- C8-H23: 1.098
- C10-H24: 1.091
- C10-H25: 1.091
- C10-H26: 1.091
- C11-H27: 1.091
- C11-H28: 1.091
- C11-H29: 1.091
- C12-H30: 1.091
- C12-H31: 1.091
- C12-H32: 1.091
- C13-H33: 1.084
- C14-H34: 1.082

angle: value (degrees)
- C1-C2-O3: 121.8
- C1-C2-C4: 116.1
- O3-C2-C4: 122.1
- C2-C4-C5: 114.0
- C4-C5-C6: 110.4
- C4-C5-C14: 111.3
- C6-C5-C14: 111.4
- C5-C6-C7: 123.9
- C6-C7-C8: 123.5
- C7-C8-Si9: 110.8
- C7-C8-C13: 111.8
- Si9-C8-C13: 110.8
- C8-Si9-C10: 108.7
- C8-Si9-C11: 109.7

### CC(=O)C[C@H]1C=C[C@H]([Si](C)(C)C)C=C1

bond: length (Å)
- C1-C2: 1.507
- C2=O3: 1.212
- C2-C4: 1.514
- C4-C5: 1.529
- C5-C6: 1.503
- C6=C7: 1.335
- C7-C8: 1.495
- C8-Si9: 1.903
- Si9-C10: 1.869
- Si9-C11: 1.864
- Si9-C12: 1.869
- C8-C13: 1.496
- C13=C14: 1.335
- C14-C5: 1.505
- C1-H15: 1.090
- C1-H16: 1.091
- C1-H17: 1.085
- C4-H18: 1.096
- C4-H19: 1.094
- C5-H20: 1.096
- C6-H21: 1.085
- C7-H22: 1.084
- C8-H23: 1.096
- C10-H24: 1.091
- C10-H25: 1.091
- C10-H26: 1.091
- C11-H27: 1.091
- C11-H28: 1.091
- C11-H29: 1.091
- C12-H30: 1.091
- C12-H31: 1.091
- C12-H32: 1.091
- C13-H33: 1.084
- C14-H34: 1.083

angle: value (degrees)
- C1-C2-O3: 121.8
- C1-C2-C4: 116.1
- O3-C2-C4: 122.1
- C2-C4-C5: 114.3
- C4-C5-C6: 110.1
- C4-C5-C14: 110.7
- C6-C5-C14: 111.2
- C5-C6-C7: 123.8
- C6-C7-C8: 123.3
- C7-C8-Si9: 109.9
- C7-C8-C13: 111.6
- Si9-C8-C13: 109.6
- C8-Si9-C10: 108.6
- C8-Si9-C11: 108.8

### CC(=O)C[C@H]1C=C[C@@H](c2cccs2)C=C1

bond: length (Å)
- C1-C2: 1.506
- C2=O3: 1.211
- C2-C4: 1.514
- C4-C5: 1.532
- C5-C6: 1.500
- C6=C7: 1.333
- C7-C8: 1.503
- C8-C9: 1.507
- C9:C10: 1.367
- C10:C11: 1.423
- C11:C12: 1.364
- C12:S13: 1.713
- C8-C14: 1.503
- C14=C15: 1.332
- C15-C5: 1.498
- S13:C9: 1.723
- C1-H16: 1.085
- C1-H17: 1.090
- C1-H18: 1.091
- C4-H19: 1.093
- C4-H20: 1.096
- C5-H21: 1.094
- C6-H22: 1.082
- C7-H23: 1.083
- C8-H24: 1.096
- C10-H25: 1.080
- C11-H26: 1.079
- C12-H27: 1.077
- C14-H28: 1.083
- C15-H29: 1.084

angle: value (degrees)
- C1-C2-O3: 121.9
- C1-C2-C4: 116.1
- O3-C2-C4: 122.0
- C2-C4-C5: 114.0
- C4-C5-C6: 110.7
- C4-C5-C15: 109.7
- C6-C5-C15: 112.0
- C5-C6-C7: 123.8
- C6-C7-C8: 123.9
- C7-C8-C9: 111.3
- C7-C8-C14: 111.9
- C9-C8-C14: 111.1
- C8-C9-C10: 128.2
- C8-C9-S13: 121.1